**Reaction enthalpies from bond strengths (calculated, isolated molecules, 298.15 K, bond dissociation enthalpies in kcal/mol, machine-learned potential, ±0.5 kcal/mol)**

O=Cc1nc(CO)cs1 + ammonia (N) → Nc1csc(C=O)n1 + methanol (CO): ΔH 6.3 kcal/mol
  broken: C-C in O=Cc1nc(CO)cs1 102.9, N-H in ammonia (N) 107.2
  formed: C-N in Nc1csc(C=O)n1 107.8, C-H in methanol (CO) 96.0

NC(CF)CS + hydrogen bromide (Br) → NBr + FCCCS: ΔH 22.7 kcal/mol
  broken: N-C in NC(CF)CS 86.9, Br-H in hydrogen bromide (Br) 87.2
  formed: N-Br in NBr 52.1, C-H in FCCCS 99.3

CCNC(=O)CC(N)=O + methane (C) → CCNC(C)=O + acetamide (CC(N)=O): ΔH 5.0 kcal/mol
  broken: C-C in CCNC(=O)CC(N)=O 86.9, C-H in methane (C) 104.7
  formed: C-C in CCNC(C)=O 88.1, C-H in acetamide (CC(N)=O) 98.5

BrCCC1CO1 + hydrogen bromide (Br) → BrCC1CO1 + bromomethane (CBr): ΔH 6.2 kcal/mol
  broken: C-C in BrCCC1CO1 87.7, Br-H in hydrogen bromide (Br) 87.2
  formed: C-Br in BrCC1CO1 68.1, C-H in bromomethane (CBr) 100.6

Clc1ccc(Br)s1 + chlorine (ClCl) → hydrogen chloride (Cl) + Clc1cc(Cl)c(Br)s1: ΔH -26.6 kcal/mol
  broken: H-C in Clc1ccc(Br)s1 116.8, Cl-Cl in chlorine (ClCl) 57.8
  formed: H-Cl in hydrogen chloride (Cl) 103.0, C-Cl in Clc1cc(Cl)c(Br)s1 98.2